Bond dissociation enthalpy by substituent, calculated (isolated molecules, 298.15 K, from a machine-learned potential, ±0.4 kcal/mol)

substituent,molecule,product,bond dissociation enthalpy (kcal/mol)
H,CCC(C)Cl,C[CH]CC + [Cl],85.7
fluoro,CC(Cl)CCF,C[CH]CCF + [Cl],85.8
2-oxopropyl,CC(=O)CCCC(C)Cl,C[CH]CCCC(C)=O + [Cl],86.3
4-(trifluoromethyl)phenyl,CC(Cl)CCc1ccc(C(F)(F)F)cc1,C[CH]CCc1ccc(C(F)(F)F)cc1 + [Cl],86.4
4-chlorophenyl,CC(Cl)CCc1ccc(Cl)cc1,C[CH]CCc1ccc(Cl)cc1 + [Cl],86.5

substituent,molecule,product,bond dissociation enthalpy (kcal/mol)
dimethylphosphino,CP(C)CC(Cl)CN,CP(C)C[CH]CN + [Cl],84.1
fluoro,NCC(Cl)CF,NC[CH]CF + [Cl],85.9
methyl,CCC(Cl)CN,CC[CH]CN + [Cl],87.0
methoxy,COCC(Cl)CN,COC[CH]CN + [Cl],87.1
aminomethyl,NCCC(Cl)CN,NC[CH]CCN + [Cl],87.2

substituent,molecule,product,bond dissociation enthalpy (kcal/mol)
dimethylamino,COC(N)C(=O)OCN(C)C,COC([NH])C(=O)OCN(C)C + [H],103.1
methylthio,COC(N)C(=O)OCSC,COC([NH])C(=O)OCSC + [H],103.5
mercapto,COC(N)C(=O)OCS,COC([NH])C(=O)OCS + [H],103.9
acetoxy,COC(N)C(=O)OCOC(C)=O,COC([NH])C(=O)OCOC(C)=O + [H],104.1
nitro,COC(N)C(=O)OC[N+](=O)[O-],COC([NH])C(=O)OC[N+](=O)[O-] + [H],104.5